# Bond lengths and angles, calculated (gas phase, atoms numbered as in the SMILES, hydrogens last)

## NC(=O)C[C@@H](Cl)C(=O)O

| bond | length (Å) |
| --- | --- |
| N1-C2 | 1.357 |
| C2=O3 | 1.216 |
| C2-C4 | 1.517 |
| C4-C5 | 1.511 |
| C5-Cl6 | 1.788 |
| C5-C7 | 1.515 |
| C7=O8 | 1.202 |
| C7-O9 | 1.337 |
| N1-H10 | 1.004 |
| N1-H11 | 1.002 |
| C4-H12 | 1.090 |
| C4-H13 | 1.089 |
| C5-H14 | 1.084 |
| O9-H15 | 0.966 |

| angle | value (degrees) |
| --- | --- |
| N1-C2-O3 | 122.9 |
| N1-C2-C4 | 115.3 |
| O3-C2-C4 | 121.7 |
| C2-C4-C5 | 109.4 |
| C4-C5-Cl6 | 110.1 |
| C4-C5-C7 | 111.0 |
| Cl6-C5-C7 | 107.5 |
| C5-C7-O8 | 124.1 |
| C5-C7-O9 | 111.8 |
| O8-C7-O9 | 124.1 |

## N[C@@H](CF)C(=O)O

| bond | length (Å) |
| --- | --- |
| N1-C2 | 1.445 |
| C2-C3 | 1.513 |
| C3-F4 | 1.390 |
| C2-C5 | 1.524 |
| C5=O6 | 1.200 |
| C5-O7 | 1.348 |
| N1-H8 | 1.013 |
| N1-H9 | 1.012 |
| C2-H10 | 1.094 |
| C3-H11 | 1.087 |
| C3-H12 | 1.086 |
| O7-H13 | 0.966 |

| angle | value (degrees) |
| --- | --- |
| N1-C2-C3 | 109.8 |
| N1-C2-C5 | 113.7 |
| C3-C2-C5 | 110.7 |
| C2-C3-F4 | 108.7 |
| C2-C5-O6 | 125.0 |
| C2-C5-O7 | 111.8 |
| O6-C5-O7 | 123.2 |

## NC[C@@H](C=O)C(=O)O

| bond | length (Å) |
| --- | --- |
| N1-C2 | 1.468 |
| C2-C3 | 1.523 |
| C3-C4 | 1.515 |
| C4=O5 | 1.208 |
| C3-C6 | 1.535 |
| C6=O7 | 1.202 |
| C6-O8 | 1.328 |
| N1-H9 | 1.010 |
| N1-H10 | 1.012 |
| C2-H11 | 1.091 |
| C2-H12 | 1.089 |
| C3-H13 | 1.092 |
| C4-H14 | 1.101 |
| O8-H15 | 0.993 |

| angle | value (degrees) |
| --- | --- |
| N1-C2-C3 | 110.3 |
| C2-C3-C4 | 112.0 |
| C2-C3-C6 | 116.3 |
| C4-C3-C6 | 107.2 |
| C3-C4-O5 | 123.2 |
| C3-C6-O7 | 120.8 |
| C3-C6-O8 | 116.2 |
| O7-C6-O8 | 123.0 |

## NCC[C@@H](C(=O)O)c1ccco1

| bond | length (Å) |
| --- | --- |
| N1-C2 | 1.471 |
| C2-C3 | 1.523 |
| C3-C4 | 1.546 |
| C4-C5 | 1.523 |
| C5=O6 | 1.201 |
| C5-O7 | 1.340 |
| C4-C8 | 1.491 |
| C8:C9 | 1.356 |
| C9:C10 | 1.435 |
| C10:C11 | 1.352 |
| C11:O12 | 1.362 |
| O12:C8 | 1.369 |
| N1-H13 | 1.012 |
| N1-H14 | 1.013 |
| C2-H15 | 1.090 |
| C2-H16 | 1.092 |
| C3-H17 | 1.090 |
| C3-H18 | 1.091 |
| C4-H19 | 1.092 |
| O7-H20 | 0.983 |
| C9-H21 | 1.073 |
| C10-H22 | 1.075 |
| C11-H23 | 1.074 |

| angle | value (degrees) |
| --- | --- |
| N1-C2-C3 | 110.7 |
| C2-C3-C4 | 115.0 |
| C3-C4-C5 | 111.1 |
| C3-C4-C8 | 110.0 |
| C5-C4-C8 | 113.3 |
| C4-C5-O6 | 124.7 |
| C4-C5-O7 | 114.0 |
| O6-C5-O7 | 121.2 |
| C4-C8-C9 | 136.3 |
| C4-C8-O12 | 113.5 |
| C9-C8-O12 | 110.2 |
| C8-C9-C10 | 106.2 |
| C9-C10-C11 | 106.3 |
| C10-C11-O12 | 110.5 |

## NCC[C@@H](CCl)C(=O)O

| bond | length (Å) |
| --- | --- |
| N1-C2 | 1.472 |
| C2-C3 | 1.520 |
| C3-C4 | 1.542 |
| C4-C5 | 1.518 |
| C5-Cl6 | 1.791 |
| C4-C7 | 1.526 |
| C7=O8 | 1.204 |
| C7-O9 | 1.331 |
| N1-H10 | 1.010 |
| N1-H11 | 1.013 |
| C2-H12 | 1.092 |
| C2-H13 | 1.090 |
| C3-H14 | 1.090 |
| C3-H15 | 1.093 |
| C4-H16 | 1.094 |
| C5-H17 | 1.085 |
| C5-H18 | 1.083 |
| O9-H19 | 0.991 |

| angle | value (degrees) |
| --- | --- |
| N1-C2-C3 | 111.0 |
| C2-C3-C4 | 113.5 |
| C3-C4-C5 | 112.2 |
| C3-C4-C7 | 112.6 |
| C5-C4-C7 | 108.1 |
| C4-C5-Cl6 | 110.4 |
| C4-C7-O8 | 122.5 |
| C4-C7-O9 | 115.8 |
| O8-C7-O9 | 121.7 |